Calculated bonds broken and formed (gas phase, 298.15 K, bond dissociation enthalpies in kcal/mol, ±0.5 kcal/mol)

CC(C)(C)C1CCC(=O)N1 + water, O → CC(C)(O)C1CCC(=O)N1 + methane, C
Broken: C-C in CC(C)(C)C1CCC(=O)N1 86.8, O-H in water, O 118.6
Formed: C-O in CC(C)(O)C1CCC(=O)N1 96.9, C-H in methane, C 104.7
ΔH = 205.4 - 201.6 = 3.8 kcal/mol

NC(=O)c1nn[nH]n1 + chloromethane, CCl → CNC(=O)c1nn[nH]n1 + hydrogen chloride, Cl
Broken: N-H in NC(=O)c1nn[nH]n1 116.3, C-Cl in chloromethane, CCl 83.6
Formed: N-C in CNC(=O)c1nn[nH]n1 99.4, H-Cl in hydrogen chloride, Cl 103.0
ΔH = 199.9 - 202.4 = -2.5 kcal/mol